**Reaction thermochemistry (calculated, isolated molecules, 298.15 K, machine-learned potential, ±0.03 eV)**

{"reaction": "Oc1c(S)cccc1S + chlorine, ClCl -> Oc1c(S)cc(Cl)cc1S + hydrogen chloride, Cl", "reaction_enthalpy_ev": -1.223}
{"reaction": "Oc1c(S)cccc1S + nitric acid, O[N+](=O)[O-] -> O=[N+]([O-])c1ccc(S)c(O)c1S + water, O", "reaction_enthalpy_ev": -1.126}
{"reaction": "Oc1cccc(C(F)(F)F)c1O + chlorine, ClCl -> Oc1c(Cl)ccc(C(F)(F)F)c1O + hydrogen chloride, Cl", "reaction_enthalpy_ev": -1.271}
{"reaction": "Oc1cccc(C(F)(F)F)c1O + methane, C -> Cc1cccc(O)c1O + fluoroform, FC(F)F", "reaction_enthalpy_ev": 0.163}
{"reaction": "Sc1c(Cl)cccc1Cc1ccccc1 + nitric acid, O[N+](=O)[O-] -> O=[N+]([O-])c1cccc(Cc2cccc(Cl)c2S)c1 + water, O", "reaction_enthalpy_ev": -1.335}
{"reaction": "Sc1c(Cl)cccc1Cc1ccccc1 + methane, C -> Cc1cccc(Cl)c1S + toluene, Cc1ccccc1", "reaction_enthalpy_ev": 0.104}
{"reaction": "Brc1cnco1 + nitric acid, O[N+](=O)[O-] -> O=[N+]([O-])c1ncc(Br)o1 + water, O", "reaction_enthalpy_ev": -0.789}
{"reaction": "Brc1cnco1 + hydrogen chloride, Cl -> Clc1cnco1 + hydrogen bromide, Br", "reaction_enthalpy_ev": 0.037}
{"reaction": "C#Cc1cnco1 + nitric acid, O[N+](=O)[O-] -> C#Cc1ocnc1[N+](=O)[O-] + water, O", "reaction_enthalpy_ev": -0.970}
{"reaction": "C#Cc1cnco1 + hydrogen, [H][H] -> C=Cc1cnco1", "reaction_enthalpy_ev": -1.934}
{"reaction": "C=CCc1cnco1 + 1,3-butadiene, C=CC=C -> C1=CCC(Cc2cnco2)CC1", "reaction_enthalpy_ev": -1.779}
{"reaction": "C=CCc1cnco1 + hydrogen bromide, Br -> CC(Br)Cc1cnco1", "reaction_enthalpy_ev": -0.865}
{"reaction": "C=Cc1cnco1 + bromine, BrBr -> BrCC(Br)c1cnco1", "reaction_enthalpy_ev": -1.044}
{"reaction": "C=Cc1cnco1 + water, O -> CC(O)c1cnco1", "reaction_enthalpy_ev": -0.346}
{"reaction": "CC(=O)Nc1cnco1 + nitric acid, O[N+](=O)[O-] -> CC(=O)Nc1ocnc1[N+](=O)[O-] + water, O", "reaction_enthalpy_ev": -1.138}
{"reaction": "CC(=O)Nc1cnco1 + nitric acid, O[N+](=O)[O-] -> CC(=O)Nc1cnc([N+](=O)[O-])o1 + water, O", "reaction_enthalpy_ev": -0.878}
{"reaction": "CC(=O)c1cnco1 + chlorine, ClCl -> O=C(CCl)c1cnco1 + hydrogen chloride, Cl", "reaction_enthalpy_ev": -1.005}
{"reaction": "CC(=O)c1cnco1 + nitric acid, O[N+](=O)[O-] -> CC(=O)c1ocnc1[N+](=O)[O-] + water, O", "reaction_enthalpy_ev": -0.828}
{"reaction": "CC(C)(C)c1cnco1 + nitric acid, O[N+](=O)[O-] -> CC(C)(C)c1ocnc1[N+](=O)[O-] + water, O", "reaction_enthalpy_ev": -1.001}
{"reaction": "CC(C)(C)c1cnco1 + chlorine, ClCl -> CC(C)(C)c1cnc(Cl)o1 + hydrogen chloride, Cl", "reaction_enthalpy_ev": -1.136}
{"reaction": "CC(C)c1cnco1 + chlorine, ClCl -> CC(CCl)c1cnco1 + hydrogen chloride, Cl", "reaction_enthalpy_ev": -1.212}
{"reaction": "CC(C)c1cnco1 + nitric acid, O[N+](=O)[O-] -> CC(C)c1ocnc1[N+](=O)[O-] + water, O", "reaction_enthalpy_ev": -1.122}
{"reaction": "COC(=O)c1cnco1 + chlorine, ClCl -> O=C(OCCl)c1cnco1 + hydrogen chloride, Cl", "reaction_enthalpy_ev": -1.200}
{"reaction": "COC(=O)c1cnco1 + nitric acid, O[N+](=O)[O-] -> COC(=O)c1ocnc1[N+](=O)[O-] + water, O", "reaction_enthalpy_ev": -0.814}